Geometry (calculated, gas phase, Å, at the energy minimum)

C[C@@H](CP(C)C)[C@H]1CCCc2ncnc(C#N)c21, C14H20N3P:

Rotational constants (GHz): 0.650, 0.267, 0.217

38
C[C@@H](CP(C)C)[C@H]1CCCc2ncnc(C#N)c21
H 2.514 1.778 -3.246
C 2.669 -0.296 0.626
H -4.472 -1.212 -0.285
C -4.067 -1.694 0.604
H -2.358 -1.788 2.939
H 0.023 -0.101 1.662
H 1.288 2.553 -2.256
C 1.769 1.595 -2.475
H -4.469 -2.705 0.649
H -0.783 -2.375 2.351
N 3.950 0.047 0.799
C 2.484 1.108 -1.252
N 3.759 1.469 -1.096
C -1.887 0.026 0.725
H -0.707 2.478 0.202
H -1.060 -0.316 -2.044
C -1.858 -2.387 2.175
H 5.437 1.267 0.081
H 0.795 2.199 1.089
H 1.204 -0.371 -3.138
H -0.767 1.350 -1.588
P -2.236 -1.774 0.488
C -0.403 0.401 0.790
C 4.414 0.948 -0.060
N 1.768 -2.156 2.207
C 1.837 0.244 -0.355
C 0.718 0.577 -2.895
C 0.369 -0.105 -0.456
H -4.394 -1.144 1.489
C -0.278 0.389 -1.761
H -2.195 -3.420 2.260
H 0.302 -1.198 -0.444
C 2.179 -1.323 1.517
C -0.252 1.904 1.010
H -2.377 0.363 1.644
H -2.369 0.558 -0.100
H -0.749 2.194 1.935
H 0.202 0.914 -3.793

CN(C)c1nc(O)c[nH]1, C5H9N3O:

Rotational constants (GHz): 3.823, 1.133, 0.890

18
CN(C)c1nc(O)c[nH]1
H -0.846 2.189 0.873
C 0.193 1.907 1.082
H 0.333 0.153 3.059
N -0.106 -1.393 -0.389
H -0.546 -3.361 -1.547
H -1.190 -0.224 2.220
C -0.098 -0.268 2.153
H 0.480 1.516 -1.510
O -0.455 -2.754 -2.286
N 0.252 0.550 -1.385
C 0.040 -0.381 -2.409
C 0.171 -0.116 -0.208
H 0.848 2.429 0.386
C -0.178 -1.547 -1.747
N 0.410 0.477 1.014
H 0.043 -0.116 -3.448
H 0.451 2.247 2.081
H 0.198 -1.306 2.060

O=S(=O)(c1nc[nH]n1)[C@@]12CCCC[C@@H]1CCN2CCO, C12H20N4O3S:

Rotational constants (GHz): 0.550, 0.259, 0.233

40
O=S(=O)(c1nc[nH]n1)[C@@]12CCCC[C@@H]1CCN2CCO
H 4.861 0.019 -2.630
H 1.630 1.059 -0.375
N 2.790 -2.083 -1.302
H -2.757 0.344 1.738
C 1.128 0.737 2.442
H -0.767 -0.238 2.720
H -0.214 3.063 -0.628
H -4.221 0.509 -0.194
C -2.536 -0.831 -0.317
O -3.625 -0.074 1.701
S 0.280 -1.116 -1.633
H 0.093 1.951 -1.968
C 0.266 -1.174 1.075
N 4.030 -1.676 -1.629
H 4.821 -2.252 -1.404
C -0.112 -0.216 -0.053
H 1.215 2.631 1.390
H -0.390 -2.041 1.050
N 2.740 -0.086 -2.380
H -2.102 1.251 -1.800
C 3.986 -0.493 -2.270
H -2.338 2.086 -0.257
C 0.255 -0.508 2.444
H -2.694 -1.003 -1.389
C -1.665 1.432 -0.815
H 2.161 0.457 2.210
H 1.137 1.203 3.428
N -1.500 0.166 -0.081
C 0.614 1.719 1.402
C 0.604 1.145 -0.018
C -3.828 -0.367 0.332
H -0.404 2.016 1.669
H -2.226 -1.772 0.132
O -0.233 -0.353 -2.733
O -0.102 -2.487 -1.469
H 0.602 -1.228 3.186
C -0.252 2.020 -0.940
H -4.574 -1.157 0.272
H 1.272 -1.554 0.874
C 2.053 -1.096 -1.781

O=S(=O)(c1nc[nH]n1)[C@@]12CCCC[C@H]1CCN2CCO, C12H20N4O3S:

Rotational constants (GHz): 0.400, 0.336, 0.252

40
O=S(=O)(c1nc[nH]n1)[C@@]12CCCC[C@H]1CCN2CCO
C -1.431 -0.368 0.225
H 2.277 1.414 -1.469
N 1.903 -2.568 0.789
H 2.030 -4.601 0.908
C 1.209 1.625 -1.539
H 1.515 2.697 0.331
S 1.130 -0.013 1.291
H -3.084 -0.507 1.580
C -0.505 1.948 0.095
H -2.068 -0.151 -0.636
H 2.018 -0.981 -1.513
C -2.419 1.543 1.598
C 0.885 -0.818 -3.344
C -1.163 2.397 1.385
C -0.165 0.451 0.006
N 0.143 -2.433 2.216
H 0.022 -4.544 2.529
C 0.484 -3.693 2.061
H -1.268 2.042 -0.688
H 1.549 -0.049 -3.752
H -1.238 -1.441 0.219
C 1.041 -1.790 1.420
H -1.444 3.448 1.292
H 0.385 -1.669 -1.454
N 1.527 -3.787 1.215
H 1.203 -1.779 -3.745
C -2.142 0.039 1.522
C 0.979 -0.835 -1.829
C 0.756 2.611 -0.446
H 0.558 3.605 -0.843
H -0.803 0.040 -3.137
H -1.546 -0.272 2.379
H -2.873 1.778 2.561
H -0.486 2.306 2.230
O 2.417 0.274 0.727
O -0.447 -0.601 -3.764
H -3.152 1.807 0.830
O 0.793 0.474 2.597
N 0.416 0.397 -1.305
H 0.994 2.004 -2.539

CCOc1cccc2c1CCCCCC2, C14H20O:

Rotational constants (GHz): 0.949, 0.448, 0.334

35
CCOc1cccc2c1CCCCCC2
H 3.768 3.513 1.973
H -1.012 -2.928 -2.020
H -0.843 -2.963 -0.282
H -2.036 0.616 -0.236
H -2.751 -1.123 -1.787
C -2.361 0.129 0.686
H -0.035 -1.372 -3.392
C -1.202 0.090 1.678
H 3.619 1.818 0.155
C 0.426 -0.520 -0.140
H -0.365 -1.862 1.313
C -2.966 -1.243 0.348
H -0.818 1.102 1.818
C 0.352 -0.836 -2.535
H -2.747 -1.953 1.151
O 1.777 1.146 0.796
C -0.074 -1.200 -1.252
H 1.587 0.462 -3.708
H -3.182 -2.712 -1.188
C 2.721 2.195 0.651
H 3.462 1.906 2.644
C 3.043 2.704 2.034
C -0.045 -0.822 1.253
C 1.261 0.191 -2.714
C -1.088 -2.311 -1.123
H -1.571 -0.249 2.649
H 2.297 2.990 0.031
H 2.480 1.677 -1.766
C 1.770 0.880 -1.615
C -2.544 -1.847 -0.993
H 2.145 3.078 2.522
H -3.137 0.769 1.110
H -4.053 -1.150 0.323
C 1.346 0.524 -0.340
H 0.779 -0.698 1.955

N#Cc1ccc(/C=C\[C@@H]2C[C@H]2CCl)cc1, C13H12ClN:

Rotational constants (GHz): 0.848, 0.276, 0.223

27
N#Cc1ccc(/C=C\[C@@H]2C[C@H]2CCl)cc1
H 0.175 1.599 3.692
C 0.995 -1.168 -0.446
H 1.606 -2.140 1.396
Cl -3.452 0.716 0.475
H 2.976 -1.711 -3.162
C 1.051 -1.290 1.019
C -0.184 0.817 1.641
H -2.129 2.598 0.941
C -0.271 1.847 2.740
C 2.105 -1.436 -2.585
C -0.177 -0.641 -2.499
C 0.939 -0.883 -4.668
C -2.559 1.822 1.570
H 3.002 -1.888 -0.699
C 0.957 -0.982 -3.238
H -1.857 0.326 3.000
N 0.929 -0.802 -5.823
H 0.635 -0.697 2.965
C -1.500 1.094 2.327
H -1.071 -0.313 -3.010
C 0.516 -0.448 1.916
H -0.098 1.205 0.635
C -0.155 -0.738 -1.115
H -0.196 2.887 2.456
H -3.303 2.263 2.228
C 2.114 -1.533 -1.204
H -1.050 -0.504 -0.555